# Isomers, computed (gas phase, 298.15 K)

## C13H12F3N3O3S (±0.04 eV)

isomer: relative enthalpy (eV)
CNc1cncc(CSc2ccc(OC(F)(F)F)o2)c1/C=N/O: 0.000
Cc1nnccc1OC(=O)[C@@H]1S[C@]2(/C=N/O)C[C@@H](C(F)(F)F)[C@H]12: 0.947

## C5H8BNO4 (±0.009 eV)

O=C(C[C@@H]1CO1)/N=C/B(O)O: 0.000
O=C(C[C@@H]1CO1)/N=C\B(O)O: 0.039

## C12H18N2O (±0.03 eV)

c1nnc(CC2C[C@@H]3CCCC[C@H]3C2)o1: 0.000
O=Cc1[nH]ccc1CCCN1CCCC1: 0.160
C=C[C@@H]1CCCC[C@H]1CNc1cnoc1: 1.792

## C13H19FN4O2S2 (±0.014 eV)

CS(=O)(=O)[C@@]1(F)[C@H]2CC[C@H]2CN[C@@]1(N)CSc1ccnnc1: 0.000
CS(=O)(=O)[C@@]1(F)[C@@H]2CC[C@@H]2CN[C@]1(N)CSc1ccnnc1: 0.023
CS(=O)(=O)[C@@]1(F)[C@H]2CC[C@@H]2CN[C@]1(N)CSc1ccnnc1: 0.235
CS(=O)(=O)[C@@]1(F)[C@H]2CC[C@@H]2CN[C@@]1(N)CSc1ccnnc1: 0.326

## C5H8N2S (±0.016 eV)

CCc1c[nH]c(S)n1: 0.000
CCc1cc(S)n[nH]1: 0.499

## C6H9FO4S (±0.02 eV)

CS(=O)(=O)CC(=O)C(=O)CCF: 0.000
CS(=O)(=O)/C=C/C(=O)OCCF: 0.175
CS(=O)(=O)C(=O)/C=C/[C@@H](O)CF: 0.635

## C14H19N3O3S2 (±0.04 eV)

C#C[C@@H]1[C@@H](CS(=O)(=O)c2nc(C(C)(C)C)ns2)C[C@H]1C(N)=O: 0.000
CS(=O)(=O)[C@@]1(Oc2cccc(/N=N/[C@H]3CCCSC3)c2)CN1: 1.029

## C9H8BrNO2 (±0.02 eV)

CC(=O)NC(=O)c1ccccc1Br: 0.000
CC(=O)Nc1cc(Br)cc(C=O)c1: 0.377
O=C(O)c1cc(Br)cc(C2CC2)n1: 0.850
C=Cc1cc(Br)nc(C(=O)OC)c1: 1.192
Nc1ccc2c(Br)occ2c1CO: 1.689